## Bond lengths and angles of C[Si](C)(C)[C@H]1NCO[C@]2(N)CCC[C@H]3CCO[C@@]312 (computed, isolated molecules, atoms numbered as in the SMILES, hydrogens last)

| bond | length (Å) |
| --- | --- |
| C1-Si2 | 1.869 |
| Si2-C3 | 1.874 |
| Si2-C4 | 1.868 |
| Si2-C5 | 1.914 |
| C5-N6 | 1.471 |
| N6-C7 | 1.431 |
| C7-O8 | 1.417 |
| O8-C9 | 1.439 |
| C9-N10 | 1.437 |
| C9-C11 | 1.528 |
| C11-C12 | 1.520 |
| C12-C13 | 1.520 |
| C13-C14 | 1.525 |
| C14-C15 | 1.528 |
| C15-C16 | 1.525 |
| C16-O17 | 1.436 |
| O17-C18 | 1.435 |
| C18-C5 | 1.536 |
| C18-C9 | 1.562 |
| C18-C14 | 1.540 |

| angle | value (degrees) |
| --- | --- |
| C1-Si2-C3 | 107.5 |
| C1-Si2-C4 | 109.8 |
| C1-Si2-C5 | 109.4 |
| C3-Si2-C4 | 108.0 |
| C3-Si2-C5 | 116.7 |
| C4-Si2-C5 | 105.3 |
| Si2-C5-N6 | 103.4 |
| Si2-C5-C18 | 118.4 |
| N6-C5-C18 | 113.6 |
| C5-N6-C7 | 111.1 |
| N6-C7-O8 | 112.7 |
| C7-O8-C9 | 115.4 |
| O8-C9-N10 | 106.4 |
| O8-C9-C11 | 109.1 |